Relaxed molecules, computed positions (Å). Atoms in the order of the SMILES, hydrogens last

C=CCO/C=C\c1ccc(Cl)cc1

{"atoms": ["C", "C", "C", "O", "C", "C", "C", "C", "C", "C", "Cl", "C", "C", "H", "H", "H", "H", "H", "H", "H", "H", "H", "H", "H"],
 "positions": [[1.651, 2.749, 0.725], [1.976, 2.962, -0.548], [1.62, 2.05, -1.68], [0.831, 0.943, -1.275], [-0.487, 1.219, -1.115], [-1.36, 0.388, -0.529], [-1.121, -0.911, 0.094], [0.131, -1.543, 0.134], [0.286, -2.776, 0.754], [-0.81, -3.394, 1.34], [-0.613, -4.933, 2.111], [-2.061, -2.796, 1.315], [-2.205, -1.564, 0.693], [1.088, 1.876, 1.022], [1.947, 3.447, 1.493], [2.544, 3.843, -0.827], [2.52, 1.628, -2.125], [1.097, 2.606, -2.465], [-0.814, 2.172, -1.513], [-2.38, 0.744, -0.511], [0.984, -1.069, -0.324], [1.252, -3.258, 0.782], [-2.905, -3.29, 1.774], [-3.18, -1.096, 0.674]]}

Double bonds: C1=C2, C5=C6
Aromatic bonds: C7:C8, C7:C13, C8:C9, C9:C10, C10:C12, C12:C13

C5=C6 Z: O4 and C7 on the same side

C#CC[C@@H](N)C(=O)NCNC(C)=O

{"atoms": ["C", "C", "C", "C", "N", "C", "O", "N", "C", "N", "C", "C", "O", "H", "H", "H", "H", "H", "H", "H", "H", "H", "H", "H", "H", "H"],
 "positions": [[-0.46, 4.12, 2.884], [-0.054, 3.374, 2.029], [0.424, 2.421, 1.031], [0.413, 0.992, 1.585], [-0.889, 0.502, 2.017], [1.031, 0.047, 0.557], [1.892, 0.417, -0.23], [0.584, -1.224, 0.605], [1.056, -2.18, -0.369], [0.603, -1.9, -1.709], [-0.699, -2.136, -2.04], [-1.126, -1.665, -3.407], [-1.458, -2.715, -1.284], [-0.806, 4.8, 3.623], [1.433, 2.674, 0.711], [-0.212, 2.468, 0.144], [1.073, 0.96, 2.455], [-1.187, 1.011, 2.839], [-1.584, 0.68, 1.301], [-0.227, -1.413, 1.171], [2.141, -2.168, -0.376], [0.692, -3.16, -0.079], [1.121, -1.214, -2.23], [-2.024, -1.06, -3.301], [-1.381, -2.536, -4.006], [-0.356, -1.093, -3.919]]}

Double bonds: C6=O7, C11=O13
Triple bond: C1#C2

C4 [C@@H]: H17, N5, C6 clockwise seen from C3

CC(C)(C)/C=C/c1ccc(F)cc1

{"atoms": ["C", "C", "C", "C", "C", "C", "C", "C", "C", "C", "F", "C", "C", "H", "H", "H", "H", "H", "H", "H", "H", "H", "H", "H", "H", "H", "H", "H"],
 "positions": [[-0.617, -1.361, 2.774], [-0.776, -0.016, 2.057], [-0.237, 1.096, 2.962], [-2.253, 0.233, 1.775], [0.055, -0.048, 0.802], [-0.384, 0.108, -0.452], [0.439, 0.066, -1.668], [-0.196, -0.058, -2.907], [0.526, -0.122, -4.093], [1.903, -0.052, -4.026], [2.616, -0.107, -5.164], [2.574, 0.084, -2.822], [1.836, 0.145, -1.65], [0.432, -1.564, 2.992], [-1.0, -2.175, 2.158], [-1.165, -1.354, 3.718], [-0.785, 1.116, 3.906], [-0.338, 2.069, 2.483], [0.818, 0.936, 3.188], [-2.811, 0.244, 2.712], [-2.405, 1.194, 1.281], [-2.672, -0.55, 1.143], [1.113, -0.232, 0.971], [-1.443, 0.262, -0.624], [-1.276, -0.112, -2.942], [0.038, -0.222, -5.05], [3.652, 0.15, -2.816], [2.356, 0.269, -0.711]]}

Double bond: C5=C6
Aromatic bonds: C7:C8, C7:C13, C8:C9, C9:C10, C10:C12, C12:C13

C5=C6 E: C2 and C7 on opposite sides

CC(=O)N[C@@H]1C[C@H]1P(C)C

{"atoms": ["C", "C", "O", "N", "C", "C", "C", "P", "C", "C", "H", "H", "H", "H", "H", "H", "H", "H", "H", "H", "H", "H", "H", "H"],
 "positions": [[-2.606, 0.327, 2.783], [-1.899, 0.132, 1.464], [-2.078, 0.872, 0.515], [-1.042, -0.926, 1.409], [-0.376, -1.272, 0.195], [1.015, -1.811, 0.291], [0.781, -0.416, -0.241], [0.965, -0.088, -2.017], [2.716, 0.467, -2.037], [0.121, 1.537, -2.086], [-3.669, 0.148, 2.638], [-2.482, 1.363, 3.089], [-2.237, -0.329, 3.568], [-1.02, -1.572, 2.177], [-1.01, -1.66, -0.591], [1.298, -2.582, -0.41], [1.449, -1.895, 1.276], [1.021, 0.392, 0.442], [3.371, -0.381, -1.842], [2.903, 1.243, -1.293], [2.958, 0.86, -3.024], [0.559, 2.247, -1.385], [-0.928, 1.401, -1.827], [0.19, 1.942, -3.096]]}

Double bond: C2=O3

C(/C=C\c1ccccc1)=C/C=C/c1ccco1

{"atoms": ["C", "C", "C", "C", "C", "C", "C", "C", "C", "C", "C", "C", "C", "C", "C", "C", "O", "H", "H", "H", "H", "H", "H", "H", "H", "H", "H", "H", "H", "H", "H"],
 "positions": [[0.381, 0.421, 0.607], [-0.549, -0.675, 0.775], [-1.41, -0.842, 1.801], [-1.671, 0.084, 2.912], [-1.721, 1.472, 2.743], [-1.98, 2.308, 3.823], [-2.201, 1.774, 5.088], [-2.176, 0.394, 5.264], [-1.923, -0.44, 4.185], [1.146, 0.637, -0.489], [1.126, -0.133, -1.709], [1.941, 0.143, -2.747], [1.97, -0.587, -3.984], [2.727, -0.439, -5.111], [2.314, -1.463, -6.017], [1.342, -2.156, -5.376], [1.117, -1.641, -4.139], [0.502, 1.097, 1.444], [-0.516, -1.466, 0.037], [-1.963, -1.773, 1.838], [-1.587, 1.894, 1.757], [-2.021, 3.378, 3.673], [-2.402, 2.426, 5.927], [-2.357, -0.03, 6.241], [-1.91, -1.513, 4.324], [1.841, 1.469, -0.465], [0.433, -0.959, -1.802], [2.639, 0.968, -2.68], [3.482, 0.311, -5.266], [2.688, -1.657, -7.006], [0.738, -3.002, -5.648]]}

Double bonds: C1=C10, C2=C3, C11=C12
Aromatic bonds: C4:C5, C4:C9, C5:C6, C6:C7, C7:C8, C8:C9, C13:C14, C13:O17, C14:C15, C15:C16, C16:O17

C2=C3 Z: C1 and C4 on the same side
C1=C10 Z: C2 and C11 on the same side
C11=C12 E: C10 and C13 on opposite sides

O=CC[C@@H](CS)c1ccc(Cl)cc1

{"atoms": ["O", "C", "C", "C", "C", "S", "C", "C", "C", "C", "Cl", "C", "C", "H", "H", "H", "H", "H", "H", "H", "H", "H", "H", "H"],
 "positions": [[-1.961, 0.606, -3.309], [-1.14, 1.395, -2.91], [-0.348, 1.235, -1.642], [-0.597, -0.08, -0.903], [0.007, -1.248, -1.685], [-0.382, -2.877, -0.998], [-0.058, -0.013, 0.506], [1.301, 0.198, 0.747], [1.804, 0.252, 2.04], [0.933, 0.094, 3.111], [1.55, 0.165, 4.727], [-0.422, -0.118, 2.903], [-0.906, -0.173, 1.599], [-0.936, 2.32, -3.478], [-0.598, 2.089, -1.005], [0.711, 1.363, -1.891], [-1.675, -0.242, -0.852], [1.089, -1.138, -1.765], [-0.407, -1.268, -2.691], [0.236, -2.705, 0.176], [1.987, 0.32, -0.082], [2.856, 0.416, 2.223], [-1.084, -0.242, 3.746], [-1.96, -0.349, 1.432]]}

Double bond: O1=C2
Aromatic bonds: C7:C8, C7:C13, C8:C9, C9:C10, C10:C12, C12:C13

C4 [C@@H]: H17, C5, C7 clockwise seen from C3